## Computed isomers (gas phase, 298.15 K)

### C13H12S (±0.03 eV)

isomer,relative enthalpy (eV)
C=Cc1ccc(Cc2ccccc2)s1,0.851
C=CCc1cccc(-c2cccs2)c1,0.885
Cc1ccc(-c2cccc(S)c2)cc1,0.000
C=CCc1ccc(-c2ccccc2)s1,0.893
Sc1cccc(Cc2ccccc2)c1,0.185
c1ccc(-c2ccc(C3CC3)s2)cc1,1.138

### C15H21NO (±0.012 eV)

isomer,relative enthalpy (eV)
O[C@@H](C1CCCCC1)[C@@H]1CCc2cccnc21,0.024
O[C@@H](C1CCCCC1)[C@H]1CCc2cccnc21,0.000

### C12H21NO (±0.01 eV)

isomer,relative enthalpy (eV)
C1CC[C@@H]2C[C@@H]3NCCC[C@@H]3[C@@H]2OC1,0.062
C1CC[C@@H]2C[C@@H]3NCCC[C@@H]3[C@H]2OC1,0.163
C1CC[C@@H]2C[C@@H]3NCCC[C@H]3[C@H]2OC1,0.137
C1CC[C@@H]2C[C@@H]3NCCC[C@H]3[C@@H]2OC1,0.000

### C7H10O3 (±0.02 eV)

isomer,relative enthalpy (eV)
CO/C(=C/C(=O)O)C1CC1,1.855
CO[C@@H]1CCC=C1C(=O)O,1.198
CC(=O)O/C(=C\O)C1CC1,2.048
CC(=O)O/C=C(\O)C1CC1,1.967
CC(C)[C@@H]1CC(=O)OC1=O,0.000
O=C(O)[C@@H]1CCC=C1CO,0.848
CC(=O)OC1=C[C@@H](CO)C1,2.147
CC(=O)C[C@@H]1C=CCOO1,4.162
O=C(O)C/C(=C\O)C1CC1,1.626
COCC1=C[C@@H](C(=O)O)C1,2.356
O=C(O)/C=C(\CO)C1CC1,1.778
O=C(O)C/C=C(\O)C1CC1,1.447

### C5H9Cl2NS (±0.008 eV)

isomer,relative enthalpy (eV)
Cl[C@@H]1CCSCN[C@@H]1Cl,0.000
Cl[C@@H]1CCSCN[C@H]1Cl,0.055

### C9H13F3O (±0.01 eV)

isomer,relative enthalpy (eV)
FC(F)(F)[C@@H]1CCC[C@@H](C2CC2)O1,0.091
FC(F)(F)[C@@H]1CCC[C@H](C2CC2)O1,0.000